**Acidities, calculated (isolated molecules, 298.15 K, machine-learned potential, ±0.5 kcal/mol)**

**CC(N)(C#N)C1CO1**

ion formed: atom; deprotonation enthalpy (kcal/mol)
- CC([NH-])(C#N)C1CO1: N; 373.6

**CC(=O)OCC(S)Br**

- [CH2-]C(=O)OCC(S)Br: C; 362.6